## Computed geometry (isolated molecules, Å, at the energy minimum)

### C=C[C@H](O/C=C\CC(=O)O)C(F)F, C8H10F2O3

Rotational constants (GHz): 1.536, 0.300, 0.267

23
C=C[C@H](O/C=C\CC(=O)O)C(F)F C8H10F2O3
C 1.94 -3.10 -0.22
C 1.98 -1.77 -0.27
C 1.34 -0.91 0.78
O 0.43 0.02 0.21
C -0.72 -0.54 -0.28
C -1.71 0.22 -0.76
C -1.65 1.71 -0.82
C -2.99 2.35 -0.60
O -4.05 1.78 -0.52
O -2.88 3.69 -0.51
C 2.35 -0.05 1.52
F 3.12 0.63 0.65
F 3.16 -0.85 2.25
H 1.44 -3.62 0.58
H 2.42 -3.70 -0.98
H 2.48 -1.25 -1.07
H 0.84 -1.53 1.52
H -0.77 -1.62 -0.25
H -2.59 -0.28 -1.12
H -0.94 2.11 -0.09
H -1.29 2.05 -1.80
H -3.77 4.03 -0.39
H 1.86 0.66 2.18

### C#CCOc1cccc(C(F)(F)F)c1, C10H7F3O

Rotational constants (GHz): 0.985, 0.495, 0.370

21
C#CCOc1cccc(C(F)(F)F)c1 C10H7F3O
C -0.13 3.44 1.21
C 0.79 2.75 0.85
C 1.91 1.92 0.41
O 1.91 0.63 0.99
C 0.97 -0.26 0.56
C 1.07 -1.54 1.10
C 0.18 -2.53 0.71
C -0.82 -2.25 -0.22
C -0.91 -0.98 -0.74
C -2.02 -0.64 -1.70
F -1.67 0.32 -2.56
F -2.40 -1.70 -2.41
F -3.11 -0.19 -1.05
C -0.03 0.03 -0.36
H -0.95 4.05 1.53
H 1.91 1.85 -0.68
H 2.84 2.37 0.73
H 1.85 -1.74 1.81
H 0.27 -3.52 1.13
H -1.52 -3.02 -0.53
H -0.14 1.02 -0.78

### O=C(OCCc1ccccc1)OCC(F)(F)F, C11H11F3O3

Rotational constants (GHz): 1.348, 0.156, 0.152

28
O=C(OCCc1ccccc1)OCC(F)(F)F C11H11F3O3
O -0.38 0.21 -2.23
C -0.15 -0.96 -2.09
O 0.58 -1.52 -1.13
C 1.09 -0.60 -0.15
C 0.04 -0.26 0.89
C 0.61 0.67 1.92
C 1.29 0.18 3.03
C 1.85 1.05 3.96
C 1.74 2.43 3.78
C 1.07 2.93 2.67
C 0.51 2.05 1.74
O -0.58 -1.95 -2.90
C -1.44 -1.54 -3.94
C -2.87 -1.83 -3.56
F -3.08 -3.13 -3.36
F -3.22 -1.19 -2.44
F -3.69 -1.43 -4.54
H 1.93 -1.12 0.30
H 1.45 0.30 -0.65
H -0.81 0.20 0.39
H -0.30 -1.19 1.36
H 1.37 -0.89 3.18
H 2.37 0.66 4.82
H 2.17 3.10 4.50
H 0.98 3.99 2.53
H -0.01 2.44 0.88
H -1.19 -2.14 -4.82
H -1.34 -0.48 -4.15